Effects of one substituent, computed (gas phase, 298.15 K, machine-learned potential, ±0.5 kcal/mol):

**Bond dissociation enthalpy**

substituent: molecule; product; bond dissociation enthalpy (kcal/mol)
- cyanomethyl: CSCC(=O)CC#N; CS[CH]C(=O)CC#N + [H]; 83.0
- H: CSCC=O; CS[CH]C=O + [H]; 83.0
- propargyl: C#CCC(=O)CSC; C#CCC(=O)[CH]SC + [H]; 83.6
- dimethylphosphino: CSCC(=O)P(C)C; CS[CH]C(=O)P(C)C + [H]; 83.7
- 2-oxopropyl: CSCC(=O)CC(C)=O; CS[CH]C(=O)CC(C)=O + [H]; 84.1
- 2-thienyl: CSCC(=O)c1cccs1; CS[CH]C(=O)c1cccs1 + [H]; 84.2
- cyclopropyl: CSCC(=O)C1CC1; CS[CH]C(=O)C1CC1 + [H]; 84.4
- vinyl: C=CC(=O)CSC; C=CC(=O)[CH]SC + [H]; 84.9
- acetoxy: CSCC(=O)OC(C)=O; CS[CH]C(=O)OC(C)=O + [H]; 85.4
- phenoxy: CSCC(=O)Oc1ccccc1; CS[CH]C(=O)Oc1ccccc1 + [H]; 85.9
- amino: CSCC(N)=O; CS[CH]C(N)=O + [H]; 89.0

**Deprotonation enthalpy**

substituent: molecule; product; deprotonation enthalpy (kcal/mol)
- nitro: CC(=O)OCCCC[N+](=O)[O-]; CC(=O)OCCC[CH-][N+](=O)[O-]; 352.0
- formyl: CC(=O)OCCCCC=O; CC(=O)OCCC[CH-]C=O; 358.0
- acetyl: CC(=O)CCCCOC(C)=O; CC(=O)[CH-]CCCOC(C)=O; 360.8
- carboxy: CC(=O)OCCCCC(=O)O; CC(=O)OCCC[CH-]C(=O)O; 365.0
- methylsulfonyl: CC(=O)OCCCCS(C)(=O)=O; CC(=O)OCCC[CH-]S(C)(=O)=O; 365.6
- methoxycarbonyl: COC(=O)CCCCOC(C)=O; COC(=O)[CH-]CCCOC(C)=O; 367.4
- cyano: CC(=O)OCCCCC#N; CC(=O)OCCC[CH-]C#N; 371.1
- carbamoyl: CC(=O)OCCCCC(N)=O; CC(=O)OCCC[CH-]C(N)=O; 372.2

**Oxime formation with NO**

substituent: molecule; product; reaction enthalpy (kcal/mol)
- 4-chlorophenyl: CP(C)CC(=O)Cc1ccc(Cl)cc1; CP(C)CC(Cc1ccc(Cl)cc1)=NO + O; -11.6
- vinyl: C=CCC(=O)CP(C)C; C=CCC(CP(C)C)=NO + O; -11.2
- 2-furyl: CP(C)CC(=O)Cc1ccco1; CP(C)CC(Cc1ccco1)=NO + O; -10.9
- H: CC(=O)CP(C)C; CC(CP(C)C)=NO + O; -10.8
- cyanomethyl: CP(C)CC(=O)CCC#N; CP(C)CC(CCC#N)=NO + O; -10.3
- hydroxy: CP(C)CC(=O)CO; CP(C)CC(CO)=NO + O; -8.7